Electron affinities of radicals (calculated, gas phase, 298.15 K, ±0.5 kcal/mol):

radical: anion, electron affinity (kcal/mol)
[CH2]C(=O)c1cn[nH]c1: [CH2-]C(=O)c1cn[nH]c1, 45.7
CC(=O)C1=C[N]N=C1: CC(=O)c1cn[n-]c1, 84.4